Tautomeric equilibria, computed (isolated molecules, 298.15 K, ±1.5 to 4 kJ/mol):

tautomer A: tautomer B; ΔH (A to B) (kJ/mol); ΔG (A to B) (kJ/mol); B at equilibrium (%)
COC(O)=C1CCCC1S: COC(=O)C1CCCC1S; -95; -96; >99
O=C(OC=C(O)Oc1ncc(OC(F)(F)F)cn1)C1C=NN=C1: O=C(COC(=O)c1cn[nH]c1)Oc1ncc(OC(F)(F)F)cn1; -212; -211; >99
O=C(COC(O)=C1C=NN=C1)Oc1ncc(OC(F)(F)F)cn1: O=C(COC(=O)c1cn[nH]c1)Oc1ncc(OC(F)(F)F)cn1; -170; -171; >99
OC(=COC(O)=C1C=NN=C1)Oc1ncc(OC(F)(F)F)cn1: O=C(COC(=O)c1cn[nH]c1)Oc1ncc(OC(F)(F)F)cn1; -254; -256; >99
O=C(COC(=O)C1C=NN=C1)Oc1ncc(OC(F)(F)F)cn1: O=C(COC(=O)c1cn[nH]c1)Oc1ncc(OC(F)(F)F)cn1; -120; -119; >99
NC(O)=CNS(=O)(=O)c1cccc([N+](=O)[O-])c1: NC(=O)CNS(=O)(=O)c1cccc([N+](=O)[O-])c1; -92; -93; >99
N=C(O)CNS(=O)(=O)c1cccc([N+](=O)[O-])c1: NC(=O)CNS(=O)(=O)c1cccc([N+](=O)[O-])c1; -59; -60; >99
C=C(O)OCCOC: COCCOC(C)=O; -106; -112; >99
CN=C(O)OCC(=O)O: CNC(=O)OCC(=O)O; -79; -84; >99
CN=C(O)OC=C(O)O: CNC(=O)OCC(=O)O; -174; -178; >99
CNC(=O)OC=C(O)O: CNC(=O)OCC(=O)O; -99; -102; >99
C=CC1COC(=O)C1=C(C)O: C=CC1COC(=O)C1C(C)=O; 0; -3; 74
C=CC1COC(=O)C1C(=C)O: C=CC1COC(=O)C1C(C)=O; -44; -49; >99
C=CC1COC(O)=C1C(C)=O: C=CC1COC(=O)C1C(C)=O; -33; -34; >99
C=CC1COC(O)=C1C(=C)O: C=CC1COC(=O)C1C(C)=O; -117; -119; >99
OC(=C1CCCSC1O)C1CCOCC1: O=C(C1CCOCC1)C1CCCSC1O; -49; -46; >99
OC(=C1CCOCC1)C1CCCSC1O: O=C(C1CCOCC1)C1CCCSC1O; -51; -49; >99
C#Cc1cccc(N=C(O)CCl)c1: C#Cc1cccc(NC(=O)CCl)c1; -55; -57; >99
C#Cc1cccc(NC(O)=CCl)c1: C#Cc1cccc(NC(=O)CCl)c1; -96; -96; >99